Conformers of CS[C@H]1C[C@H](NC(=O)[C@H]2CCCCO2)[C@H](Cl)CN1, computed (gas phase, atoms numbered as in the SMILES, hydrogens last, from a machine-learned potential, ±0.004 eV)

| conformer | shape | relative energy (eV) |
| --- | --- | --- |
| 1 | C1-S2-C3-C4 176°; C4-C5-N6-C7 161°; C5-N6-C7-O8 -5°; N6-C7-C9-C10 -121°; S2 on C3 axial; N6 on C5 equatorial; Cl16 on C15 axial; C7 on C9 equatorial | 0.000 |
| 2 | C1-S2-C3-C4 42°; C4-C5-N6-C7 79°; C5-N6-C7-O8 4°; N6-C7-C9-C10 -119°; S2 on C3 axial; N6 on C5 equatorial; Cl16 on C15 axial; C7 on C9 equatorial | 0.059 |
| 3 | C1-S2-C3-C4 49°; C4-C5-N6-C7 163°; C5-N6-C7-O8 -6°; N6-C7-C9-C10 -117°; S2 on C3 axial; N6 on C5 equatorial; Cl16 on C15 axial; C7 on C9 equatorial | 0.110 |
| 4 | C1-S2-C3-C4 175°; C4-C5-N6-C7 -33°; C5-N6-C7-O8 5°; N6-C7-C9-C10 -122°; S2 on C3 axial; N6 on C5 equatorial; Cl16 on C15 axial; C7 on C9 equatorial; hydrogen bond N6-H···O14 2.01 Å | 0.226 |
| 5 | C1-S2-C3-C4 -22°; C4-C5-N6-C7 158°; C5-N6-C7-O8 -6°; N6-C7-C9-C10 -116°; S2 on C3 axial; N6 on C5 equatorial; Cl16 on C15 axial; C7 on C9 equatorial | 0.249 |